Computed bonds broken and formed (gas phase, 298.15 K, bond dissociation enthalpies in kcal/mol, ±0.5 kcal/mol)

CC(=O)CN=CCC(N)=O + chlorine, ClCl -> CC(=O)CN=CCCl + NC(=O)Cl; broken C-C in CC(=O)CN=CCC(N)=O 78.4, Cl-Cl in chlorine, ClCl 57.8; formed C-Cl in CC(=O)CN=CCCl 71.5, C-Cl in NC(=O)Cl 84.4; ΔH 136.2 - 155.9 = -19.7 kcal/mol